Relaxed molecules, computed positions (Å). Atoms in the order of the SMILES, hydrogens last

atom,x (Å),y (Å),z (Å)
C1,-0.955,-2.810,1.321
O2,-1.125,-2.366,-0.026
C3,-0.309,-1.375,-0.417
C4,-0.593,-1.006,-1.860
C5,0.475,-1.460,-2.748
N6,1.337,-1.810,-3.434
N7,0.544,-0.874,0.372
C8,1.392,0.207,-0.097
N9,1.103,1.429,0.614
C10,0.021,2.180,0.275
C11,-0.295,3.334,1.190
O12,-0.649,1.938,-0.717
H13,-1.685,-3.599,1.455
H14,0.055,-3.182,1.471
H15,-1.137,-1.992,2.014
H16,-0.697,0.077,-1.931
H17,-1.528,-1.474,-2.159
H18,2.425,-0.064,0.104
H19,1.295,0.420,-1.160
H20,1.514,1.565,1.520
H21,-1.234,3.124,1.696
H22,-0.434,4.226,0.586
H23,0.479,3.513,1.932

Bonds of each atom but hydrogen, with their lengths:
C1: O2 1.428, H13 1.083, H14 1.087, H15 1.087
O2: C1 1.428, C3 1.342
C3: O2 1.342, C4 1.516, N7 1.265
C4: C3 1.516, C5 1.461, H16 1.090, H17 1.087
C5: C4 1.461, N6 1.156
N6: C5 1.156
N7: C3 1.265, C8 1.452
C8: N7 1.452, N9 1.443, H18 1.087, H19 1.088
N9: C8 1.443, C10 1.360, H20 1.004
C10: N9 1.360, C11 1.506, O12 1.221
C11: C10 1.506, H21 1.087, H22 1.086, H23 1.087
O12: C10 1.221

Double bonds: C3=N7, C10=O12
Triple bond: C5#N6

SMILES: CO/C(CC#N)=N/CNC(C)=O

---

atom,x (Å),y (Å),z (Å)
C1,2.662,1.037,-0.827
C2,2.778,-0.227,-0.432
C3,1.669,-1.034,0.160
O4,0.483,-0.276,0.254
Si5,-0.908,-0.905,0.856
C6,-2.194,0.426,0.748
C7,-2.431,0.925,-0.680
H8,1.722,1.560,-0.731
H9,3.503,1.565,-1.251
H10,3.723,-0.750,-0.530
H11,1.970,-1.388,1.154
H12,1.500,-1.925,-0.457
H13,-0.697,-1.350,2.253
H14,-1.298,-2.092,0.059
H15,-1.888,1.251,1.394
H16,-3.122,0.033,1.173
H17,-3.190,1.705,-0.708
H18,-1.516,1.331,-1.108
H19,-2.765,0.115,-1.329

Bonds of each atom but hydrogen, with their lengths:
C1: C2 1.329, H8 1.080, H9 1.080
C2: C1 1.329, C3 1.494, H10 1.085
C3: C2 1.494, O4 1.411, H11 1.097, H12 1.097
O4: C3 1.411, Si5 1.641
Si5: O4 1.641, C6 1.854, H13 1.481, H14 1.482
C6: Si5 1.854, C7 1.531, H15 1.092, H16 1.094
C7: C6 1.531, H17 1.089, H18 1.089, H19 1.090

Double bond: C1=C2

SMILES: C=CCO[SiH2]CC

---

atom,x (Å),y (Å),z (Å)
C1,2.211,-2.076,1.327
C2,1.793,-0.958,1.476
C3,1.300,0.403,1.662
O4,0.939,1.011,0.413
C5,-0.258,0.646,-0.046
O6,-1.045,-0.069,0.516
O7,-0.436,1.228,-1.232
C8,-1.683,0.906,-1.854
S9,-1.730,-0.725,-2.604
H10,2.575,-3.064,1.194
H11,2.082,1.040,2.062
H12,0.442,0.407,2.331
H13,-2.487,1.009,-1.133
H14,-1.789,1.627,-2.656
H15,-1.919,-1.386,-1.457

Bonds of each atom but hydrogen, with their lengths:
C1: C2 1.203, H10 1.061
C2: C1 1.203, C3 1.459
C3: C2 1.459, O4 1.435, H11 1.085, H12 1.088
O4: C3 1.435, C5 1.333
C5: O4 1.333, O6 1.203, O7 1.333
O6: C5 1.203
O7: C5 1.333, C8 1.430
C8: O7 1.430, S9 1.796, H13 1.085, H14 1.084
S9: C8 1.796, H15 1.337

Double bond: C5=O6
Triple bond: C1#C2

SMILES: C#CCOC(=O)OCS

---

atom,x (Å),y (Å),z (Å)
C1,-1.993,1.117,-1.870
C2,-0.664,0.964,-1.182
C3,0.427,1.583,-1.657
C4,1.812,1.559,-1.089
C5,2.796,0.930,-2.069
O6,2.459,-0.410,-2.391
C7,-0.666,0.118,0.041
C8,0.195,-0.972,0.190
C9,0.153,-1.760,1.334
C10,-0.746,-1.489,2.366
C11,-0.802,-2.364,3.586
C12,-1.602,-0.401,2.217
C13,-1.571,0.385,1.071
H14,-2.732,1.564,-1.205
H15,-2.384,0.142,-2.167
H16,-1.906,1.746,-2.754
H17,0.305,2.177,-2.560
H18,1.837,1.019,-0.145
H19,2.142,2.584,-0.896
H20,2.851,1.538,-2.978
H21,3.792,0.890,-1.633
H22,1.562,-0.400,-2.736
H23,0.907,-1.202,-0.591
H24,0.829,-2.600,1.423
H25,-1.308,-1.860,4.407
H26,-1.344,-3.287,3.377
H27,0.198,-2.639,3.918
H28,-2.302,-0.163,3.008
H29,-2.245,1.227,0.989

Bonds of each atom but hydrogen, with their lengths:
C1: C2 1.504, H14 1.090, H15 1.092, H16 1.088
C2: C1 1.504, C3 1.341, C7 1.487
C3: C2 1.341, C4 1.497, H17 1.088
C4: C3 1.497, C5 1.525, H18 1.088, H19 1.094
C5: C4 1.525, O6 1.419, H20 1.095, H21 1.088
O6: C5 1.419, H22 0.961
C7: C2 1.487, C8 1.397, C13 1.397
C8: C7 1.397, C9 1.390, H23 1.082
C9: C8 1.390, C10 1.395, H24 1.082
C10: C9 1.395, C11 1.502, C12 1.392
C11: C10 1.502, H25 1.088, H26 1.091, H27 1.089
C12: C10 1.392, C13 1.390, H28 1.083
C13: C7 1.397, C12 1.390, H29 1.082

Double bond: C2=C3
Aromatic bonds: C7:C8, C7:C13, C8:C9, C9:C10, C10:C12, C12:C13

SMILES: C/C(=C/CCO)c1ccc(C)cc1

---

atom,x (Å),y (Å),z (Å)
C1,-4.931,-0.502,1.100
C2,-3.500,-0.223,1.474
O3,-3.168,0.043,2.621
C4,-2.502,-0.274,0.417
C5,-2.570,-0.554,-0.939
C6,-1.262,-0.461,-1.452
C7,-0.418,-0.126,-0.399
C8,1.022,0.102,-0.374
C9,1.853,-0.502,-1.321
C10,3.223,-0.294,-1.312
C11,3.811,0.521,-0.341
N12,5.182,0.774,-0.358
C13,2.987,1.132,0.607
C14,1.616,0.926,0.585
N15,-1.191,-0.014,0.714
H16,-5.549,-0.446,1.990
H17,-5.019,-1.489,0.648
H18,-5.274,0.228,0.367
H19,-3.466,-0.786,-1.489
H20,-0.958,-0.590,-2.477
H21,1.422,-1.159,-2.064
H22,3.847,-0.774,-2.054
H23,5.568,1.035,0.533
H24,5.732,0.055,-0.799
H25,3.423,1.781,1.355
H26,1.002,1.437,1.315
H27,-0.882,0.159,1.656

Bonds of each atom but hydrogen, with their lengths:
C1: C2 1.505, H16 1.085, H17 1.089, H18 1.090
C2: C1 1.505, O3 1.223, C4 1.455
O3: C2 1.223
C4: C2 1.455, C5 1.386, N15 1.369
C5: C4 1.386, C6 1.408, H19 1.077
C6: C5 1.408, C7 1.390, H20 1.077
C7: C6 1.390, C8 1.458, N15 1.360
C8: C7 1.458, C9 1.397, C14 1.397
C9: C8 1.397, C10 1.386, H21 1.081
C10: C9 1.386, C11 1.397, H22 1.082
C11: C10 1.397, N12 1.394, C13 1.397
N12: C11 1.394, H23 1.005, H24 1.007
C13: C11 1.397, C14 1.387, H25 1.082
C14: C8 1.397, C13 1.387, H26 1.082
N15: C4 1.369, C7 1.360, H27 1.006

Double bond: C2=O3
Aromatic bonds: C4:C5, C4:N15, C5:C6, C6:C7, C7:N15, C8:C9, C8:C14, C9:C10, C10:C11, C11:C13, C13:C14

SMILES: CC(=O)c1ccc(-c2ccc(N)cc2)[nH]1

---

atom,x (Å),y (Å),z (Å)
C1,-4.825,2.535,0.990
C2,-4.053,1.939,0.277
C3,-3.158,1.242,-0.578
C4,-1.908,0.888,-0.211
C5,-1.011,0.188,-1.100
C6,0.249,-0.207,-0.813
C7,0.926,-0.020,0.456
C8,2.184,-0.406,0.735
C9,3.137,-1.119,-0.178
N10,3.436,-2.497,0.228
H11,-5.497,3.060,1.620
H12,-3.514,0.996,-1.572
H13,-1.574,1.145,0.785
H14,-1.399,-0.031,-2.088
H15,0.793,-0.719,-1.596
H16,0.368,0.462,1.247
H17,2.556,-0.221,1.737
H18,2.760,-1.145,-1.198
H19,4.082,-0.576,-0.211
H20,2.571,-3.012,0.334
H21,3.879,-2.500,1.137

Bonds of each atom but hydrogen, with their lengths:
C1: C2 1.208, H11 1.060
C2: C1 1.208, C3 1.421
C3: C2 1.421, C4 1.350, H12 1.084
C4: C3 1.350, C5 1.444, H13 1.081
C5: C4 1.444, C6 1.351, H14 1.084
C6: C5 1.351, C7 1.450, H15 1.082
C7: C6 1.450, C8 1.345, H16 1.081
C8: C7 1.345, C9 1.500, H17 1.085
C9: C8 1.500, N10 1.467, H18 1.088, H19 1.090
N10: C9 1.467, H20 1.012, H21 1.011

Double bonds: C3=C4, C5=C6, C7=C8
Triple bond: C1#C2

SMILES: C#C/C=C/C=C\C=C/CN

---

atom,x (Å),y (Å),z (Å)
C1,0.950,2.440,-0.656
S2,0.734,1.477,0.844
O3,-0.270,2.178,1.671
C4,-0.130,0.129,0.032
N5,0.737,-0.770,-0.723
C6,0.116,-1.241,0.512
C7,-0.993,-2.244,0.434
F8,-1.746,-2.220,1.531
F9,-0.510,-3.483,0.301
F10,-1.792,-2.017,-0.618
H11,1.543,1.863,-1.363
H12,1.473,3.349,-0.373
H13,-0.033,2.682,-1.056
H14,-1.112,0.396,-0.342
H15,0.240,-1.126,-1.532
H16,0.795,-1.413,1.337

Bonds of each atom but hydrogen, with their lengths:
C1: S2 1.796, H11 1.088, H12 1.086, H13 1.089
S2: C1 1.796, O3 1.478, C4 1.795
O3: S2 1.478
C4: S2 1.795, N5 1.459, C6 1.472, H14 1.084
N5: C4 1.459, C6 1.460, H15 1.014
C6: C4 1.472, N5 1.460, C7 1.497, H16 1.082
C7: C6 1.497, F8 1.331, F9 1.336, F10 1.340
F8: C7 1.331
F9: C7 1.336
F10: C7 1.340

Double bond: S2=O3

SMILES: C[S@@](=O)[C@H]1N[C@@H]1C(F)(F)F

---

atom,x (Å),y (Å),z (Å)
O1,1.107,1.305,-1.179
C2,-0.237,0.904,-1.024
C3,-0.369,-0.482,-0.420
C4,0.045,-0.593,1.015
O5,-0.152,-1.835,1.465
S6,0.651,0.591,1.959
H7,1.448,1.470,-0.294
H8,-0.794,1.626,-0.420
H9,-0.669,0.892,-2.022
H10,-1.403,-0.830,-0.483
H11,0.237,-1.192,-0.988
H12,0.135,-1.856,2.388

Bonds of each atom but hydrogen, with their lengths:
O1: C2 1.411, H7 0.963
C2: O1 1.411, C3 1.518, H8 1.094, H9 1.088
C3: C2 1.518, C4 1.498, H10 1.093, H11 1.093
C4: C3 1.498, O5 1.336, S6 1.631
O5: C4 1.336, H12 0.967
S6: C4 1.631

Double bond: C4=S6

SMILES: OCCC(O)=S